**Conformers, computed (isolated molecules, atoms numbered as in the SMILES, hydrogens last, ±0.004 eV)**

**C=Cc1ccc([C@@](O)(Cl)CN[C@H]2SNC[C@@H]2CO)c(N)c1**

conformer,shape,ΔE (eV)
1,C1-C2-C3-C4 -2°; C5-C6-C7-O8 5°; C6-C7-O8-H27 -162°; C6-C7-C10-N11 165°; C7-C10-N11-C12 103°; hydrogen bond O8-H···N11 1.97 Å,0.000
2,C1-C2-C3-C4 -8°; C5-C6-C7-O8 127°; C6-C7-O8-H27 39°; C6-C7-C10-N11 -65°; C7-C10-N11-C12 176°,0.055
3,C1-C2-C3-C4 169°; C5-C6-C7-O8 5°; C6-C7-O8-H27 -161°; C6-C7-C10-N11 172°; C7-C10-N11-C12 -161°; hydrogen bond O8-H···N11 2.02 Å,0.072
4,C1-C2-C3-C4 170°; C5-C6-C7-O8 9°; C6-C7-O8-H27 -168°; C6-C7-C10-N11 -170°; C7-C10-N11-C12 -101°,0.154
5,C1-C2-C3-C4 -1°; C5-C6-C7-O8 6°; C6-C7-O8-H27 -96°; C6-C7-C10-N11 71°; C7-C10-N11-C12 170°; hydrogen bond O8-H···N11 2.09 Å,0.160

**C=C[C@@H](C)C[C@H](C=C)C(C)C**

conformer,shape,ΔE (eV)
1,C1-C2-C3-C4 120°; C2-C3-C5-C6 175°; C3-C5-C6-C7 -60°; C5-C6-C7-C8 126°; C5-C6-C9-C10 -168°,0.000
2,C1-C2-C3-C4 -4°; C2-C3-C5-C6 172°; C3-C5-C6-C7 -61°; C5-C6-C7-C8 125°; C5-C6-C9-C10 57°,0.032
3,C1-C2-C3-C4 -119°; C2-C3-C5-C6 175°; C3-C5-C6-C7 -60°; C5-C6-C7-C8 124°; C5-C6-C9-C10 -68°,0.044
4,C1-C2-C3-C4 111°; C2-C3-C5-C6 58°; C3-C5-C6-C7 -94°; C5-C6-C7-C8 125°; C5-C6-C9-C10 64°,0.064
5,C1-C2-C3-C4 -9°; C2-C3-C5-C6 54°; C3-C5-C6-C7 -179°; C5-C6-C7-C8 -8°; C5-C6-C9-C10 -175°,0.065

**O=C(O)/C=N/OC(=O)CB(O)O**

conformer,shape,ΔE (eV)
1,O1-C2-O3-H13 -180°; O1-C2-C4-N5 -180°; C4-N5-O6-C7 -179°; N5-O6-C7-O8 0°; O6-C7-C9-B10 -141°; hydrogen bond O3-H···N5 2.08 Å; hydrogen bond O11-H···O8 2.01 Å,0.000
2,O1-C2-O3-H13 0°; O1-C2-C4-N5 -6°; C4-N5-O6-C7 -179°; N5-O6-C7-O8 173°; O6-C7-C9-B10 77°; hydrogen bond O12-H···N5 2.24 Å,0.105
3,O1-C2-O3-H13 -180°; O1-C2-C4-N5 180°; C4-N5-O6-C7 -180°; N5-O6-C7-O8 1°; O6-C7-C9-B10 -140°; hydrogen bond O3-H···N5 2.08 Å; hydrogen bond O11-H···O8 2.00 Å,0.138

**C#CCOC(=S)Cc1ccc([N+](=O)[O-])cc1**

conformer,shape,ΔE (eV)
1,C2-C3-O4-C5 -177°; C3-O4-C5-S6 -2°; O4-C5-C7-C8 -78°; C5-C7-C8-C9 -90°; C10-C11-N12-O13 -179°,0.000
2,C2-C3-O4-C5 178°; C3-O4-C5-S6 2°; O4-C5-C7-C8 75°; C5-C7-C8-C9 87°; C10-C11-N12-O13 -1°,0.001
3,C2-C3-O4-C5 -180°; C3-O4-C5-S6 -1°; O4-C5-C7-C8 -79°; C5-C7-C8-C9 83°; C10-C11-N12-O13 -1°,0.001
4,C2-C3-O4-C5 177°; C3-O4-C5-S6 2°; O4-C5-C7-C8 73°; C5-C7-C8-C9 85°; C10-C11-N12-O13 2°,0.002
5,C2-C3-O4-C5 79°; C3-O4-C5-S6 6°; O4-C5-C7-C8 81°; C5-C7-C8-C9 91°; C10-C11-N12-O13 -179°,0.016

**C=CCBCl**

conformer,shape,ΔE (eV)
1,C1-C2-C3-B4 120°; C2-C3-B4-Cl5 -149°,0.000
2,C1-C2-C3-B4 -102°; C2-C3-B4-Cl5 -83°,0.005

**C1=C(c2ccccc2)[C@@H](c2ccccc2)CC1**

conformer,shape,ΔE (eV)
1,C1-C2-C3-C4 -16°; C2-C9-C10-C11 30°,0.000
2,C1-C2-C3-C4 -151°; C2-C9-C10-C11 -141°,0.003